Bond lengths and angles (calculated, isolated molecules, atoms numbered as in the SMILES, hydrogens last):

NCc1c[nH]c(C(F)(F)F)n1

bond: length (Å)
- N1-C2: 1.460
- C2-C3: 1.495
- C3:C4: 1.371
- C4:N5: 1.373
- N5:C6: 1.355
- C6-C7: 1.493
- C7-F8: 1.327
- C7-F9: 1.345
- C7-F10: 1.333
- C6:N11: 1.307
- N11:C3: 1.377
- N1-H12: 1.012
- N1-H13: 1.012
- C2-H14: 1.090
- C2-H15: 1.090
- C4-H16: 1.074
- N5-H17: 1.004

angle: value (degrees)
- N1-C2-C3: 114.8
- C2-C3-C4: 129.4
- C2-C3-N11: 120.8
- C4-C3-N11: 109.9
- C3-C4-N5: 105.9
- C4-N5-C6: 106.5
- N5-C6-C7: 122.1
- N5-C6-N11: 112.6
- C7-C6-N11: 125.3
- C6-C7-F8: 112.2
- C6-C7-F9: 109.5
- C6-C7-F10: 112.1
- F8-C7-F9: 107.9
- F8-C7-F10: 107.6

NCc1c[nH]c(C2CC2)n1

bond: length (Å)
- N1-C2: 1.463
- C2-C3: 1.494
- C3:C4: 1.365
- C4:N5: 1.381
- N5:C6: 1.359
- C6-C7: 1.469
- C7-C8: 1.508
- C8-C9: 1.495
- C6:N10: 1.313
- N10:C3: 1.382
- C9-C7: 1.509
- N1-H11: 1.013
- N1-H12: 1.013
- C2-H13: 1.090
- C2-H14: 1.090
- C4-H15: 1.074
- N5-H16: 1.003
- C7-H17: 1.081
- C8-H18: 1.079
- C8-H19: 1.079
- C9-H20: 1.079
- C9-H21: 1.079

angle: value (degrees)
- N1-C2-C3: 114.7
- C2-C3-C4: 129.3
- C2-C3-N10: 120.6
- C4-C3-N10: 110.0
- C3-C4-N5: 105.4
- C4-N5-C6: 107.5
- N5-C6-C7: 122.8
- N5-C6-N10: 111.2
- C7-C6-N10: 126.0
- C6-C7-C8: 118.2
- C6-C7-C9: 118.3
- C8-C7-C9: 59.4
- C7-C8-C9: 60.3
- C8-C9-C7: 60.3

NCc1c[nH]c(CO)n1

bond: length (Å)
- N1-C2: 1.463
- C2-C3: 1.494
- C3:C4: 1.368
- C4:N5: 1.377
- N5:C6: 1.357
- C6-C7: 1.492
- C7-O8: 1.421
- C6:N9: 1.312
- N9:C3: 1.382
- N1-H10: 1.013
- N1-H11: 1.012
- C2-H12: 1.090
- C2-H13: 1.090
- C4-H14: 1.075
- N5-H15: 1.004
- C7-H16: 1.089
- C7-H17: 1.090
- O8-H18: 0.960

angle: value (degrees)
- N1-C2-C3: 114.7
- C2-C3-C4: 129.4
- C2-C3-N9: 120.7
- C4-C3-N9: 109.9
- C3-C4-N5: 105.6
- C4-N5-C6: 107.2
- N5-C6-C7: 121.9
- N5-C6-N9: 111.7
- C7-C6-N9: 126.5
- C6-C7-O8: 111.8
- C6-N9-C3: 105.6